Proton affinities of Fc1ccc2ccc(Cl)nc2c1 (calculated, isolated molecules, 298.15 K, ±0.5 kcal/mol)

ion formed: atom; proton affinity (kcal/mol)
Fc1ccc2ccc(Cl)[nH+]c2c1: N; 218.2